Computed isomers (isolated molecules, 298.15 K):

C13H13NO4 (±0.012 eV)

isomer: ΔH relative to the lowest isomer listed (eV)
C=CCCOC(=O)/C=C/c1ccc([N+](=O)[O-])cc1: 0.000
C=CCCOC(=O)/C=C\c1ccc([N+](=O)[O-])cc1: 0.167

C10H20OSi (±0.01 eV)

C[Si](C)(C)[C@@H]1CO[C@H]2CC[C@H]2C1: 0.000
C[Si](C)(C)[C@@H]1CO[C@@H]2CC[C@@H]2C1: 0.017
C[Si](C)(C)[C@@H]1CO[C@H]2CC[C@@H]2C1: 0.301
C[Si](C)(C)[C@@H]1CO[C@@H]2CC[C@H]2C1: 0.458

C10H9NOS2 (±0.03 eV)

N#Cc1ccc(CC(=O)SCS)cc1: 0.000
N#Cc1ccc(COC(=S)CS)cc1: 0.591
C[S@@](=O)c1cccnc1-c1cccs1: 0.899
O=N[C@@H](Cc1cccs1)c1cccs1: 2.542

C12H15NO (±0.01 eV)

CC(=O)C/C=N/CCc1ccccc1: 0.000
CC(=O)C/C=N\CCc1ccccc1: 0.109

C15H13N3O3S (±0.04 eV)

Nc1cc(S(=O)(=O)c2ccncn2)c2ccc(CO)cc2c1: 0.000
CSc1c(C(=O)Oc2ncno2)cnc2c(C)cc(C)cc12: 0.339

C8H16O4S (±0.01 eV)

C[C@@H](C[S@](C)=O)OC(=O)CCCO: 0.000
C[C@@H](C[S@@](C)=O)OC(=O)CCCO: 0.171

C11H15F5O3S2 (±0.013 eV)

CCO[C@@]1(C(F)F)C[C@@H](S[C@@H]2CC[C@H]2OC(F)(F)F)SO1: 0.000
CCO[C@@]1(C(F)F)C[C@@H](S[C@H]2CC[C@@H]2OC(F)(F)F)SO1: 0.015
CCO[C@@]1(C(F)F)C[C@H](S[C@@H]2CC[C@H]2OC(F)(F)F)SO1: 0.028
CCO[C@@]1(C(F)F)C[C@@H](S[C@H]2CC[C@H]2OC(F)(F)F)SO1: 0.062

C7H9NO3 (±0.009 eV)

CC(=O)[C@@H]1C(=O)NC(=O)[C@H]1C: 0.000
CC(=O)[C@@H]1C(=O)NC(=O)[C@@H]1C: 0.119